Interaction energies (calculated, isolated molecules, molecules kept rigid in the shapes that they have in contact, zero with the same shapes far apart, ±0.4 kJ/mol)

**CC(=O)/C=C/Cl and c1ccoc1, Cl···C**

distance (Å): energy (kJ/mol)
3.19: -10
3.39: -17
3.59: -18
3.79: -18
3.99: -16
4.29: -12
4.59: -10
5.09: -6
5.59: -4
6.59: -2
7.59: -1
9.59: 0

**C[P@@H][N+](=O)[O-] and COC, P···O**

3.11: -13
3.31: -25
3.51: -28
3.71: -26
3.91: -23
4.21: -18
4.51: -13
5.01: -8
5.51: -5
6.51: -2
7.51: -1
9.51: 0